# Enthalpies of isomers, computed (isolated molecules, 298.15 K, ±1 kJ/mol)

## C18H25F3N2O

isomer: enthalpy above the lowest of these (kJ/mol)
NNc1cccc(/C=C/[C@@]2(C(F)(F)F)CCC[C@H](CCO)CC2)c1: 7.9
NNc1cccc(/C=C\[C@@]2(C(F)(F)F)CCC[C@@H](CCO)CC2)c1: 19.7
NNc1cccc(/C=C\[C@@]2(C(F)(F)F)CCC[C@H](CCO)CC2)c1: 28.9
NNc1cccc(/C=C/[C@@]2(C(F)(F)F)CCC[C@@H](CCO)CC2)c1: 0.0

## C10H17F3N2O2

CC(C)NC(=O)[C@@H]1CCCN[C@H]1OC(F)(F)F: 0.0
CC(C)NC(=O)[C@@H]1CCCN[C@@H]1OC(F)(F)F: 2.8

## C9H12OS

S[C@@H]1CC[C@@H](c2ccco2)C1: 0.0
S[C@@H]1CC[C@H](c2ccco2)C1: 0.8

## C8H9NO2

C#C[C@@H](C=C)N/C=C\C(=O)O: 0.0
C#C[C@@H](C=C)N/C=C/C(=O)O: 11.4